# Electron affinities of radicals, calculated (isolated molecules, 298.15 K, machine-learned potential, ±2 kJ/mol)

radical: anion, electron affinity (kJ/mol)
COC(=O)N1CCC([S])CC1: COC(=O)N1CCC([S-])CC1, 233.8
C=Cc1ccc(C(=O)OC)cc1C([NH])=O: C=Cc1ccc(C(=O)OC)cc1C([NH-])=O, 315.7